**Proton affinities of C=CC(C)CCCN (calculated, isolated molecules, 298.15 K, machine-learned potential, ±0.5 kcal/mol)**

ion formed: atom, proton affinity (kcal/mol)
C=CC(C)CCC[NH3+]: N, 225.9